**Calculated conformers of CO[C@@H]1OCNC[C@H]1NO (isolated molecules, atoms numbered as in the SMILES, hydrogens last, from a machine-learned potential, ±0.1 kcal/mol)**

conformer  shape                                                                                                                                ΔE (kcal/mol)
1          C1-O2-C3-O4 -68°; C7-C8-N9-O10 69°; C8-N9-O10-H22 -127°; O2 on C3 equatorial; N9 on C8 equatorial                                    0.00
2          C1-O2-C3-O4 -66°; C7-C8-N9-O10 -155°; C8-N9-O10-H22 -75°; O2 on C3 equatorial; N9 on C8 equatorial; hydrogen bond O10-H···O2 2.17 Å  1.62
3          C1-O2-C3-O4 -67°; C7-C8-N9-O10 55°; C8-N9-O10-H22 126°; O2 on C3 equatorial; N9 on C8 equatorial                                     3.08
4          C1-O2-C3-O4 57°; C7-C8-N9-O10 -159°; C8-N9-O10-H22 -97°; O2 on C3 equatorial; N9 on C8 equatorial                                    3.21
5          C1-O2-C3-O4 -67°; C7-C8-N9-O10 -57°; C8-N9-O10-H22 -125°; O2 on C3 equatorial; N9 on C8 equatorial                                   3.55